Calculated reaction enthalpies from bond strengths (gas phase, 298.15 K, bond dissociation enthalpies in kcal/mol, ±0.5 kcal/mol)

CC#CCC(O)=CC1CC1 + chlorine (ClCl) -> CC#CCl + OC(=CC1CC1)CCl
Broken: C-C in CC#CCC(O)=CC1CC1 111.1, Cl-Cl in chlorine (ClCl) 57.8
Formed: C-Cl in CC#CCl 109.7, C-Cl in OC(=CC1CC1)CCl 70.7
ΔH = 168.9 - 180.4 = -11.5 kcal/mol